Conformers, computed (gas phase, atoms numbered as in the SMILES, hydrogens last, ±0.4 kJ/mol):

C=C/C=C(\C=O)N(C)C

{"conformer": "1", "shape": "C1-C2-C3-C4 180°; C3-C4-C5-O6 -27°; C3-C4-N7-C8 -5°", "delta_e_kj_per_mol": 0.0}
{"conformer": "2", "shape": "C1-C2-C3-C4 -38°; C3-C4-C5-O6 160°; C3-C4-N7-C8 135°", "delta_e_kj_per_mol": 6.1}
{"conformer": "3", "shape": "C1-C2-C3-C4 -47°; C3-C4-C5-O6 -178°; C3-C4-N7-C8 -132°", "delta_e_kj_per_mol": 13.4}
{"conformer": "4", "shape": "C1-C2-C3-C4 -48°; C3-C4-C5-O6 -45°; C3-C4-N7-C8 -3°", "delta_e_kj_per_mol": 25.8}

C=C/C=C(/C=O)OC

{"conformer": "1", "shape": "C1-C2-C3-C4 178°; C3-C4-C5-O6 172°; C3-C4-O7-C8 146°", "delta_e_kj_per_mol": 0.0}
{"conformer": "2", "shape": "C1-C2-C3-C4 -9°; C3-C4-C5-O6 -170°; C3-C4-O7-C8 -150°", "delta_e_kj_per_mol": 9.2}
{"conformer": "3", "shape": "C1-C2-C3-C4 -179°; C3-C4-C5-O6 10°; C3-C4-O7-C8 -112°", "delta_e_kj_per_mol": 10.4}
{"conformer": "4", "shape": "C1-C2-C3-C4 179°; C3-C4-C5-O6 -1°; C3-C4-O7-C8 1°", "delta_e_kj_per_mol": 11.3}

C=C/C=C(\C=O)OC

{"conformer": "1", "shape": "C1-C2-C3-C4 180°; C3-C4-C5-O6 0°; C3-C4-O7-C8 0°", "delta_e_kj_per_mol": 0.0}
{"conformer": "2", "shape": "C1-C2-C3-C4 180°; C3-C4-C5-O6 179°; C3-C4-O7-C8 0°", "delta_e_kj_per_mol": 5.2}
{"conformer": "3", "shape": "C1-C2-C3-C4 180°; C3-C4-C5-O6 -171°; C3-C4-O7-C8 -130°", "delta_e_kj_per_mol": 12.3}
{"conformer": "4", "shape": "C1-C2-C3-C4 179°; C3-C4-C5-O6 13°; C3-C4-O7-C8 -113°", "delta_e_kj_per_mol": 15.9}
{"conformer": "5", "shape": "C1-C2-C3-C4 44°; C3-C4-C5-O6 -171°; C3-C4-O7-C8 4°", "delta_e_kj_per_mol": 16.3}

C=C/C=C(/C=O)OC(C)=O

{"conformer": "1", "shape": "C1-C2-C3-C4 -180°; C3-C4-C5-O6 173°; C3-C4-O7-C8 120°; C4-O7-C8-C9 166°", "delta_e_kj_per_mol": 0.0}
{"conformer": "2", "shape": "C1-C2-C3-C4 180°; C3-C4-C5-O6 -8°; C3-C4-O7-C8 125°; C4-O7-C8-C9 180°", "delta_e_kj_per_mol": 7.4}
{"conformer": "3", "shape": "C1-C2-C3-C4 -13°; C3-C4-C5-O6 -172°; C3-C4-O7-C8 -122°; C4-O7-C8-C9 -166°", "delta_e_kj_per_mol": 12.0}
{"conformer": "4", "shape": "C1-C2-C3-C4 -177°; C3-C4-C5-O6 -178°; C3-C4-O7-C8 115°; C4-O7-C8-C9 -10°", "delta_e_kj_per_mol": 19.5}

C=C/C=C(/C=O)Oc1ccccc1

{"conformer": "1", "shape": "C1-C2-C3-C4 179°; C3-C4-C5-O6 175°; C3-C4-O7-C8 125°; C4-O7-C8-C9 -30°", "delta_e_kj_per_mol": 0.0}
{"conformer": "2", "shape": "C1-C2-C3-C4 180°; C3-C4-C5-O6 -9°; C3-C4-O7-C8 124°; C4-O7-C8-C9 160°", "delta_e_kj_per_mol": 1.8}

C=C/C=C(/C=O)P(C)C

{"conformer": "1", "shape": "C1-C2-C3-C4 -180°; C3-C4-C5-O6 179°; C3-C4-P7-C8 -128°", "delta_e_kj_per_mol": 0.0}
{"conformer": "2", "shape": "C1-C2-C3-C4 -180°; C3-C4-C5-O6 0°; C3-C4-P7-C8 129°", "delta_e_kj_per_mol": 13.1}
{"conformer": "3", "shape": "C1-C2-C3-C4 -37°; C3-C4-C5-O6 -172°; C3-C4-P7-C8 -137°", "delta_e_kj_per_mol": 20.6}